Conformers (calculated, isolated molecules, atoms numbered as in the SMILES, hydrogens last, ±0.4 kJ/mol):

COc1nnsc1N(N)C(F)F:

conformer,shape,relative energy (kJ/mol)
1,C1-O2-C3-N4 0°; S6-C7-N8-N9 -6°; C7-N8-N9-H16 146°; C7-N8-C10-F11 -165°,0.0
2,C1-O2-C3-N4 2°; S6-C7-N8-N9 121°; C7-N8-N9-H16 -44°; C7-N8-C10-F11 -57°,5.9
3,C1-O2-C3-N4 2°; S6-C7-N8-N9 118°; C7-N8-N9-H16 75°; C7-N8-C10-F11 -165°,14.4
4,C1-O2-C3-N4 1°; S6-C7-N8-N9 -130°; C7-N8-N9-H16 155°; C7-N8-C10-F11 -165°,14.5

C(#C[C@@H]1C[C@@H]2CCS[C@@H]2C1)c1cnc(CNc2nccnn2)cn1:

conformer,shape,relative energy (kJ/mol)
1,N13-C14-C15-N16 69°; C14-C15-N16-C17 71°; C15-N16-C17-N18 -166°,0.0
2,N13-C14-C15-N16 1°; C14-C15-N16-C17 -179°; C15-N16-C17-N18 180°,0.3
3,N13-C14-C15-N16 67°; C14-C15-N16-C17 70°; C15-N16-C17-N18 16°,1.7
4,N13-C14-C15-N16 66°; C14-C15-N16-C17 70°; C15-N16-C17-N18 16°,2.2
5,N13-C14-C15-N16 -68°; C14-C15-N16-C17 -71°; C15-N16-C17-N18 167°,3.9

C(#C[C@@H]1C[C@H]2CCS[C@@H]2C1)c1cnc(CNc2nccnn2)cn1:

conformer,shape,relative energy (kJ/mol)
1,N13-C14-C15-N16 69°; C14-C15-N16-C17 71°; C15-N16-C17-N18 -166°,0.0
2,N13-C14-C15-N16 67°; C14-C15-N16-C17 70°; C15-N16-C17-N18 -166°,0.3
3,N13-C14-C15-N16 3°; C14-C15-N16-C17 -178°; C15-N16-C17-N18 178°,0.5
4,N13-C14-C15-N16 -69°; C14-C15-N16-C17 -71°; C15-N16-C17-N18 166°,0.6
5,N13-C14-C15-N16 65°; C14-C15-N16-C17 70°; C15-N16-C17-N18 17°,2.5